Bonds broken and formed (computed, gas phase, 298.15 K, bond dissociation enthalpies in kcal/mol, machine-learned potential, ±0.6 kcal/mol):

O=C(CCc1ccccc1)OO[N+](=O)[O-] + C → CCc1ccccc1 + CC(=O)OO[N+](=O)[O-]: ΔH 3.4 kcal/mol
  broken: C-C in O=C(CCc1ccccc1)OO[N+](=O)[O-] 75.3, C-H in C 104.7
  formed: C-C in CCc1ccccc1 77.5, C-H in CC(=O)OO[N+](=O)[O-] 99.1